Computed conformers (gas phase, atoms numbered as in the SMILES, hydrogens last, ±0.1 kcal/mol)

O=C(Nc1ncsn1)[C@@H]1C[C@@]2(C(=O)O)CC[C@H]12:

conformer: shape | energy above the lowest (kcal/mol)
1: O1-C2-N3-C4 178°; C2-N3-C4-N5 175°; O1-C2-C9-C10 109°; C10-C11-C12-O13 8°; C11-C12-O14-H23 180° | 0.00
2: O1-C2-N3-C4 -179°; C2-N3-C4-N5 -171°; O1-C2-C9-C10 -18°; C10-C11-C12-O13 -111°; C11-C12-O14-H23 -180° | 0.10
3: O1-C2-N3-C4 179°; C2-N3-C4-N5 -165°; O1-C2-C9-C10 -20°; C10-C11-C12-O13 -112°; C11-C12-O14-H23 -180° | 0.10
4: O1-C2-N3-C4 177°; C2-N3-C4-N5 26°; O1-C2-C9-C10 -22°; C10-C11-C12-O13 -111°; C11-C12-O14-H23 -180° | 0.94
5: O1-C2-N3-C4 -180°; C2-N3-C4-N5 -15°; O1-C2-C9-C10 111°; C10-C11-C12-O13 8°; C11-C12-O14-H23 180° | 0.95

O=C(Nc1ncsn1)[C@@H]1C[C@]2(C(=O)O)CC[C@@H]12:

1: O1-C2-N3-C4 -180°; C2-N3-C4-N5 -176°; O1-C2-C9-C10 96°; C10-C11-C12-O13 91°; C11-C12-O14-H23 179° | 0.00
2: O1-C2-N3-C4 -179°; C2-N3-C4-N5 -172°; O1-C2-C9-C10 93°; C10-C11-C12-O13 90°; C11-C12-O14-H23 179° | 0.02
3: O1-C2-N3-C4 178°; C2-N3-C4-N5 -180°; O1-C2-C9-C10 0°; C10-C11-C12-O13 86°; C11-C12-O14-H23 179° | 0.25
4: O1-C2-N3-C4 179°; C2-N3-C4-N5 10°; O1-C2-C9-C10 -4°; C10-C11-C12-O13 90°; C11-C12-O14-H23 179° | 1.05

O=C(Nc1ncsn1)[C@@H]1C[C@]2(C(=O)O)CC[C@H]12:

1: O1-C2-N3-C4 -178°; C2-N3-C4-N5 179°; O1-C2-C9-C10 3°; C10-C11-C12-O13 -146°; C11-C12-O14-H23 177° | 0.00
2: O1-C2-N3-C4 -178°; C2-N3-C4-N5 -179°; O1-C2-C9-C10 2°; C10-C11-C12-O13 7°; C11-C12-O14-H23 -177° | 0.21
3: O1-C2-N3-C4 -178°; C2-N3-C4-N5 1°; O1-C2-C9-C10 3°; C10-C11-C12-O13 11°; C11-C12-O14-H23 -177° | 1.17
4: O1-C2-N3-C4 176°; C2-N3-C4-N5 7°; O1-C2-C9-C10 1°; C10-C11-C12-O13 -156°; C11-C12-O14-H23 177° | 1.19
5: O1-C2-N3-C4 -178°; C2-N3-C4-N5 178°; O1-C2-C9-C10 4°; C10-C11-C12-O13 145°; C11-C12-O14-H23 -177° | 1.20

C#CC[C@@H](Br)C(C)(C)C:

1: C2-C3-C4-Br5 67°; C3-C4-C6-C7 -179° | 0.00
2: C2-C3-C4-Br5 152°; C3-C4-C6-C7 58° | 0.75
3: C2-C3-C4-Br5 -63°; C3-C4-C6-C7 168° | 0.96

C=CCSCOC:

1: C1-C2-C3-S4 109°; C2-C3-S4-C5 -68°; C3-S4-C5-O6 -66°; S4-C5-O6-C7 -72° | 0.00
2: C1-C2-C3-S4 116°; C2-C3-S4-C5 84°; C3-S4-C5-O6 -66°; S4-C5-O6-C7 -68° | 1.75
3: C1-C2-C3-S4 110°; C2-C3-S4-C5 -64°; C3-S4-C5-O6 -65°; S4-C5-O6-C7 177° | 1.98
4: C1-C2-C3-S4 114°; C2-C3-S4-C5 171°; C3-S4-C5-O6 66°; S4-C5-O6-C7 71° | 1.99
5: C1-C2-C3-S4 -116°; C2-C3-S4-C5 -74°; C3-S4-C5-O6 -62°; S4-C5-O6-C7 -70° | 2.08

NC[C@@H](CCl)c1ccccc1:

1: H12-N1-C2-C3 166°; N1-C2-C3-C4 -62°; C2-C3-C4-Cl5 -68°; C2-C3-C6-C7 92° | 0.00
2: H12-N1-C2-C3 83°; N1-C2-C3-C4 -45°; C2-C3-C4-Cl5 -56°; C2-C3-C6-C7 124° | 0.50
3: H12-N1-C2-C3 57°; N1-C2-C3-C4 179°; C2-C3-C4-Cl5 -171°; C2-C3-C6-C7 122° | 0.82
4: H12-N1-C2-C3 71°; N1-C2-C3-C4 62°; C2-C3-C4-Cl5 -171°; C2-C3-C6-C7 116° | 0.94
5: H12-N1-C2-C3 -67°; N1-C2-C3-C4 55°; C2-C3-C4-Cl5 56°; C2-C3-C6-C7 133° | 1.66